Conformers of COC(=O)c1nn(/C=N/c2nnns2)cc1[N+](=O)[O-] (computed, isolated molecules, atoms numbered as in the SMILES, hydrogens last, ±0.1 kcal/mol)

{"conformer": "1", "shape": "C1-O2-C3-O4 -4°; O2-C3-C5-N6 115°; N6-N7-C8-N9 179°; C8-N9-C10-N11 -23°; C15-C16-N17-O18 168°", "delta_e_kcal_per_mol": 0.00}
{"conformer": "2", "shape": "C1-O2-C3-O4 4°; O2-C3-C5-N6 -119°; N6-N7-C8-N9 178°; C8-N9-C10-N11 -24°; C15-C16-N17-O18 -165°", "delta_e_kcal_per_mol": 0.06}
{"conformer": "3", "shape": "C1-O2-C3-O4 0°; O2-C3-C5-N6 58°; N6-N7-C8-N9 180°; C8-N9-C10-N11 -7°; C15-C16-N17-O18 17°", "delta_e_kcal_per_mol": 0.42}